## Conformers, calculated (isolated molecules, atoms numbered as in the SMILES, hydrogens last, from a machine-learned potential, ±0.1 kcal/mol)

### C[C@H]1C[C@H](Cl)[C@@H](C)CCCO1

{"conformer": "1", "shape": "differs in other angles", "relative_energy_kcal_per_mol": 0.00}
{"conformer": "2", "shape": "differs in other angles", "relative_energy_kcal_per_mol": 1.35}
{"conformer": "3", "shape": "differs in other angles", "relative_energy_kcal_per_mol": 1.53}
{"conformer": "4", "shape": "differs in other angles", "relative_energy_kcal_per_mol": 1.67}
{"conformer": "5", "shape": "differs in other angles", "relative_energy_kcal_per_mol": 3.23}

### C[C@H]1C[C@@H](Cl)[C@@H](C)CCCO1

{"conformer": "1", "shape": "differs in other angles", "relative_energy_kcal_per_mol": 0.00}
{"conformer": "2", "shape": "differs in other angles", "relative_energy_kcal_per_mol": 1.82}
{"conformer": "3", "shape": "differs in other angles", "relative_energy_kcal_per_mol": 2.87}
{"conformer": "4", "shape": "differs in other angles", "relative_energy_kcal_per_mol": 4.89}
{"conformer": "5", "shape": "differs in other angles", "relative_energy_kcal_per_mol": 6.48}

### FC(F)[C@H]1CCC[C@H](/N=C\[C@H]2CCCNC2)NC1

{"conformer": "1", "shape": "F1-C2-C4-C5 -69°; C7-C8-N9-C10 124°; N9-C10-C11-C12 154°; C10 on C11 equatorial", "relative_energy_kcal_per_mol": 0.00}
{"conformer": "2", "shape": "F1-C2-C4-C5 55°; C7-C8-N9-C10 146°; N9-C10-C11-C12 140°; C10 on C11 equatorial", "relative_energy_kcal_per_mol": 0.26}
{"conformer": "3", "shape": "F1-C2-C4-C5 56°; C7-C8-N9-C10 78°; N9-C10-C11-C12 119°; C10 on C11 equatorial", "relative_energy_kcal_per_mol": 0.55}
{"conformer": "4", "shape": "F1-C2-C4-C5 57°; C7-C8-N9-C10 155°; N9-C10-C11-C12 126°; C10 on C11 equatorial", "relative_energy_kcal_per_mol": 1.71}

### FC(F)[C@H]1CCC[C@H](/N=C\[C@@H]2CCCNC2)NC1

{"conformer": "1", "shape": "F1-C2-C4-C5 -72°; C7-C8-N9-C10 158°; N9-C10-C11-C12 -125°; C10 on C11 equatorial", "relative_energy_kcal_per_mol": 0.00}
{"conformer": "2", "shape": "F1-C2-C4-C5 63°; C7-C8-N9-C10 -75°; N9-C10-C11-C12 -115°; C10 on C11 equatorial", "relative_energy_kcal_per_mol": 0.58}
{"conformer": "3", "shape": "F1-C2-C4-C5 179°; C7-C8-N9-C10 145°; N9-C10-C11-C12 -98°; C10 on C11 equatorial", "relative_energy_kcal_per_mol": 0.59}
{"conformer": "4", "shape": "F1-C2-C4-C5 -72°; C7-C8-N9-C10 -72°; N9-C10-C11-C12 -124°; C10 on C11 equatorial", "relative_energy_kcal_per_mol": 1.57}
{"conformer": "5", "shape": "F1-C2-C4-C5 169°; C7-C8-N9-C10 161°; N9-C10-C11-C12 -109°; C10 on C11 equatorial", "relative_energy_kcal_per_mol": 1.61}